Computed isomers (gas phase, 298.15 K)

C15H10N2 (±3 kJ/mol)

| isomer | ΔH relative to the lowest isomer listed (kJ/mol) |
| --- | --- |
| C#Cc1ccc2nc(-c3ccccc3)[nH]c2c1 | 76.8 |
| C#Cc1nc2ccc(-c3ccccc3)cc2[nH]1 | 95.9 |
| N#CCc1cccc(-c2ccc(C#N)cc2)c1 | 0.0 |

C6H13NO2 (±0.8 kJ/mol)

| isomer | ΔH relative to the lowest isomer listed (kJ/mol) |
| --- | --- |
| C/N=C(\CCOC)OC | 0.0 |
| C/N=C(/CCOC)OC | 14.6 |

C7H6F3NO5 (±1.1 kJ/mol)

| isomer | ΔH relative to the lowest isomer listed (kJ/mol) |
| --- | --- |
| O=C(O)C[C@H]1C(=O)NC(=O)[C@@H]1OC(F)(F)F | 0.0 |
| O=C(O)C[C@H]1C(=O)NC(=O)[C@H]1OC(F)(F)F | 7.3 |

C12H22O2 (±3 kJ/mol)

| isomer | ΔH relative to the lowest isomer listed (kJ/mol) |
| --- | --- |
| C[C@H](CC(C)(C)C)OC(=O)CC1CC1 | 69.8 |
| CC(C)C[C@H](C)OC(=O)CC1CCC1 | 61.3 |
| CC(C)(C)[C@H](O)CC(=O)CC1CCC1 | 100.6 |
| CC(C)(C)CC(=O)/C=C(\O)C(C)(C)C | 0.0 |
| CC(C)(C)C(=O)/C=C/[C@H](O)C(C)(C)C | 71.5 |
| CC(=O)O[C@H](CC1CCC1)C(C)(C)C | 54.9 |

C6H5N3S (±1.9 kJ/mol)

| isomer | ΔH relative to the lowest isomer listed (kJ/mol) |
| --- | --- |
| CSc1ncc(C#N)cn1 | 34.5 |
| CSc1nccc(C#N)n1 | 42.2 |
| CSc1ccc(C#N)nn1 | 135.8 |
| Nc1ccnc2nscc12 | 0.0 |
| CSc1cc(C#N)ncn1 | 39.5 |

C7H11NO2S2 (±2 kJ/mol)

| isomer | ΔH relative to the lowest isomer listed (kJ/mol) |
| --- | --- |
| CC(C)(c1nccs1)S(C)(=O)=O | 0.0 |
| CN(C)c1ccc(S(C)(=O)=O)s1 | 86.8 |
| CN(C)c1cscc1S(C)(=O)=O | 88.0 |
| CC(C)c1csc(S(C)(=O)=O)n1 | 29.4 |
| CS(=O)(=O)[C@H](N)Cc1cccs1 | 23.4 |